# Computed reaction thermochemistry (gas phase, 298.15 K, machine-learned potential, ±0.7 kcal/mol)

reaction: type, reaction enthalpy (kcal/mol), ΔG (kcal/mol)
- O=C(Cl)c1nnon1 + C ⇌ Cc1nnon1 + O=CCl: exchange of groups with methane, -4.0, -6.1
- O=C(Cl)c1nnon1 + O ⇌ O=C(O)c1nnon1 + Cl: hydrolysis of the acyl chloride, -11.2, -10.4
- CC(=O)c1cccc(CCCl)c1 + C#N ⇌ CC(O)(C#N)c1cccc(CCCl)c1: addition of hydrogen cyanide to the carbonyl group, -8.0, 4.0
- CC(=O)c1cccc(CCCl)c1 + ClCl ⇌ CC(=O)c1cccc(CC(Cl)Cl)c1 + Cl: chlorination of a saturated carbon, -27.3, -26.2
- COC(N)C(=O)NCC(N)=O + O ⇌ COC(N)C(=O)O + NCC(N)=O: hydrolysis of the C(=O)-N bond, 9.7, 7.6
- COC(N)C(=O)NCC(N)=O + O ⇌ COC(N)C(=O)NCC(=O)O + N: hydrolysis of the C(=O)-N bond, 3.3, 3.8